Bond strengths, calculated (isolated molecules, 298.15 K, some bonds left out, from a machine-learned potential, ±3 kJ/mol):

**CSc1onc(F)c1C#Cc1ncnc(C)n1**

bond	radicals formed	bond dissociation enthalpy (kJ/mol)
C-C	CSc1[c]c(F)no1 + [C]#Cc1ncnc(C)n1	633.7
C-F	CSc1on[c]c1C#Cc1ncnc(C)n1 + [F]	530.8
C-H	CSc1onc(F)c1C#Cc1n[c]nc(C)n1 + [H]	451.2
C-C	CSc1onc(F)c1C#Cc1n[c]ncn1 + [CH3]	432.3
C-H	[CH2]Sc1onc(F)c1C#Cc1ncnc(C)n1 + [H]	402.4
C-S	C[S] + Cc1ncnc(C#Cc2[c]onc2F)n1	399.9
C-H	[CH2]c1ncnc(C#Cc2c(F)noc2SC)n1 + [H]	392.0
C-S	[CH3] + Cc1ncnc(C#Cc2c(F)noc2[S])n1	281.4

**CSc1sc(C(F)(F)F)c(C(=O)C2CCCC2)c1C(C)=O**

bond	radicals formed	bond dissociation enthalpy (kJ/mol)
C-F	CSc1sc([C](F)F)c(C(=O)C2CCCC2)c1C(C)=O + [F]	485.3
C-C	CSc1s[c]c(C(=O)C2CCCC2)c1C(C)=O + F[C](F)F	448.7
C-C	CSc1[c]c(C(=O)C2CCCC2)c(C(F)(F)F)s1 + C[C]=O	412.9
C-H	CSc1sc(C(F)(F)F)c(C(=O)C2C[CH]CC2)c1C(C)=O + [H]	407.1
C-C	CSc1sc(C(F)(F)F)[c]c1C(C)=O + O=[C]C1CCCC1	404.8
C-H	CSc1sc(C(F)(F)F)c(C(=O)C2[CH]CCC2)c1C(C)=O + [H]	404.1
C-H	[CH2]C(=O)c1c(SC)sc(C(F)(F)F)c1C(=O)C1CCCC1 + [H]	401.1
C-H	[CH2]Sc1sc(C(F)(F)F)c(C(=O)C2CCCC2)c1C(C)=O + [H]	400.7
C-S	C[S] + CC(=O)c1[c]sc(C(F)(F)F)c1C(=O)C1CCCC1	376.8
C-C	CSc1sc(C(F)(F)F)c(C(=O)C2CCCC2)c1[C]=O + [CH3]	362.5
C-H	CSc1sc(C(F)(F)F)c(C(=O)[C]2CCCC2)c1C(C)=O + [H]	361.3
C-C	CSc1sc(C(F)(F)F)c([C]=O)c1C(C)=O + [CH]1CCCC1	346.1
C-S	[CH3] + CC(=O)c1c([S])sc(C(F)(F)F)c1C(=O)C1CCCC1	271.7